Bond dissociation enthalpy by substituent, computed (gas phase, 298.15 K, ±0.5 kcal/mol):

| substituent | molecule | product | bond dissociation enthalpy (kcal/mol) |
| --- | --- | --- | --- |
| isopropyl | CC(C)CC(O)N=O | CC(C)C[C](O)N=O + [H] | 66.8 |
| methylsulfonyl | CS(=O)(=O)CC(O)N=O | CS(=O)(=O)C[C](O)N=O + [H] | 70.1 |
| amino | NCC(O)N=O | NC[C](O)N=O + [H] | 69.4 |
| 2-hydroxyethyl | O=NC(O)CCCO | O=N[C](O)CCCO + [H] | 68.5 |
| H | CC(O)N=O | C[C](O)N=O + [H] | 67.0 |
| silyl | O=NC(O)C[SiH3] | O=N[C](O)C[SiH3] + [H] | 65.7 |

| substituent | molecule | product | bond dissociation enthalpy (kcal/mol) |
| --- | --- | --- | --- |
| methoxycarbonyl | COC(=O)c1cccc(C(=O)NCC#N)c1 | COC(=O)c1cccc(C(=O)[N]CC#N)c1 + [H] | 107.5 |
| hydroxy | N#CCNC(=O)c1cccc(O)c1 | N#CC[N]C(=O)c1cccc(O)c1 + [H] | 107.2 |
| hydroxymethyl | N#CCNC(=O)c1cccc(CO)c1 | N#CC[N]C(=O)c1cccc(CO)c1 + [H] | 107.1 |
| bromo | N#CCNC(=O)c1cccc(Br)c1 | N#CC[N]C(=O)c1cccc(Br)c1 + [H] | 107.1 |
| methylthio | CSc1cccc(C(=O)NCC#N)c1 | CSc1cccc(C(=O)[N]CC#N)c1 + [H] | 107.0 |
| chloro | N#CCNC(=O)c1cccc(Cl)c1 | N#CC[N]C(=O)c1cccc(Cl)c1 + [H] | 107.1 |
| amino | N#CCNC(=O)c1cccc(N)c1 | N#CC[N]C(=O)c1cccc(N)c1 + [H] | 106.9 |
| acetoxy | CC(=O)Oc1cccc(C(=O)NCC#N)c1 | CC(=O)Oc1cccc(C(=O)[N]CC#N)c1 + [H] | 107.6 |

| substituent | molecule | product | bond dissociation enthalpy (kcal/mol) |
| --- | --- | --- | --- |
| chloro | N=C=NCCl | [N]=C=N + [CH2]Cl | 72.6 |
| fluoromethyl | N=C=NCCF | [N]=C=N + [CH2]CF | 75.3 |
| 2-thienyl | N=C=NCc1cccs1 | [N]=C=N + [CH2]c1cccs1 | 59.2 |
| propynyl | CC#CCN=C=N | [CH2]C#CC + [N]=C=N | 61.4 |
| phenoxy | N=C=NCOc1ccccc1 | [N]=C=N + [CH2]Oc1ccccc1 | 75.1 |
| dimethylamino | CN(C)CN=C=N | [CH2]N(C)C + [N]=C=N | 69.4 |
| 2-furyl | N=C=NCc1ccco1 | [N]=C=N + [CH2]c1ccco1 | 58.2 |
| cyanomethyl | N#CCCN=C=N | [CH2]CC#N + [N]=C=N | 75.7 |